# Bond dissociation enthalpy by substituent, calculated (isolated molecules, 298.15 K, ±0.6 kcal/mol)

substituent	molecule	product	bond dissociation enthalpy (kcal/mol)
acetoxy	CC(=O)OCOC(=O)C(N)c1ccccc1	CC(=O)OC[O] + NC([C]=O)c1ccccc1	96.1
vinyl	C=CCOC(=O)C(N)c1ccccc1	C=CC[O] + NC([C]=O)c1ccccc1	100.4
hydroxymethyl	NC(C(=O)OCCO)c1ccccc1	NC([C]=O)c1ccccc1 + [O]CCO	100.6
isopropyl	CC(C)COC(=O)C(N)c1ccccc1	CC(C)C[O] + NC([C]=O)c1ccccc1	100.8
nitro	NC(C(=O)OC[N+](=O)[O-])c1ccccc1	NC([C]=O)c1ccccc1 + [O]C[N+](=O)[O-]	99.0
ethyl	CCCOC(=O)C(N)c1ccccc1	CCC[O] + NC([C]=O)c1ccccc1	101.2
methyl	CCOC(=O)C(N)c1ccccc1	CC[O] + NC([C]=O)c1ccccc1	100.5
tert-butyl	CC(C)(C)COC(=O)C(N)c1ccccc1	CC(C)(C)C[O] + NC([C]=O)c1ccccc1	100.9